Computed geometry and vibrations of CSc1ccc(C(C)=O)[nH]1, C7H9NOS (isolated molecules, Å, at the energy minimum)

19
CSc1ccc(C(C)=O)[nH]1
H -2.3775 0.1040 0.7099
H -2.7517 -2.4472 -0.0464
C -0.5601 -0.7239 -0.2039
H -1.2165 2.4909 0.1342
H -1.7801 -3.8933 0.3233
H 2.0632 2.9838 1.0031
H 3.0277 1.5610 0.5276
C 2.6368 2.5219 0.2049
S 1.6122 2.3317 -1.2767
H -1.9036 -2.5576 1.4909
C -1.4252 0.2671 0.2348
C 0.3932 1.2443 -0.6681
C -1.8461 -2.8159 0.4337
C -0.6282 -2.1831 -0.1821
H 3.4629 3.1723 -0.0739
C -0.8254 1.5078 -0.0603
H 1.3012 -0.6091 -1.1589
O 0.2858 -2.8449 -0.6464
N 0.5314 -0.1097 -0.7454

Frequencies (harmonic, cm-1): 41, 61, 85, 127, 131, 162, 171, 277, 326, 367, 497, 514, 552, 616, 643, 660, 698, 719, 801, 882, 938, 972, 977, 994, 1000, 1048, 1061, 1105, 1203, 1251, 1342, 1354, 1396, 1413, 1460, 1471, 1474, 1480, 1485, 1490, 1582, 1720, 3050, 3052, 3122, 3150, 3154, 3167, 3248, 3265, 3641
Zero-point energy: 391 kJ/mol
Entropy at 298.15 K (vibrations below 60 cm^-1 counted as 60): 433.9 J/(mol K)
Rotational constants (GHz): 2.825, 0.595, 0.531